Computed effects of one substituent (gas phase, 298.15 K, from a machine-learned potential, ±2 kJ/mol):

**Bond dissociation enthalpy**

substituent      molecule                    product                              bond dissociation enthalpy (kJ/mol)
dimethylamino    CN(C)COCc1ccc(C#N)cc1       CN(C)C[O] + [CH2]c1ccc(C#N)cc1       300.7
tert-butyl       CC(C)(C)COCc1ccc(C#N)cc1    CC(C)(C)C[O] + [CH2]c1ccc(C#N)cc1    301.6
H                COCc1ccc(C#N)cc1            C[O] + [CH2]c1ccc(C#N)cc1            301.6
chloromethyl     N#Cc1ccc(COCCCl)cc1         [CH2]c1ccc(C#N)cc1 + [O]CCCl         302.8
4-pyridyl        N#Cc1ccc(COCc2ccncc2)cc1    [CH2]c1ccc(C#N)cc1 + [O]Cc1ccncc1    304.1
oxiranyl         N#Cc1ccc(COCC2CO2)cc1       [CH2]c1ccc(C#N)cc1 + [O]CC1CO1       308.8
methoxycarbonyl  COC(=O)COCc1ccc(C#N)cc1     COC(=O)C[O] + [CH2]c1ccc(C#N)cc1     310.0
methylsulfonyl   CS(=O)(=O)COCc1ccc(C#N)cc1  CS(=O)(=O)C[O] + [CH2]c1ccc(C#N)cc1  314.2

substituent     molecule                   product                             bond dissociation enthalpy (kJ/mol)
tert-butyl      COC(=O)CC(N)CC(C)(C)C      COC(=O)[CH]C(N)CC(C)(C)C + [H]      393.8
benzyl          COC(=O)CC(N)CCc1ccccc1     COC(=O)[CH]C(N)CCc1ccccc1 + [H]     397.3
hydroxymethyl   COC(=O)CC(N)CCO            COC(=O)[CH]C(N)CCO + [H]            398.2
methoxy         COCC(N)CC(=O)OC            COCC(N)[CH]C(=O)OC + [H]            398.8
aminomethyl     COC(=O)CC(N)CCN            COC(=O)[CH]C(N)CCN + [H]            399.0
acetamido       COC(=O)CC(N)CNC(C)=O       COC(=O)[CH]C(N)CNC(C)=O + [H]       399.1
dimethylamino   COC(=O)CC(N)CN(C)C         COC(=O)[CH]C(N)CN(C)C + [H]         399.1
amino           COC(=O)CC(N)CN             COC(=O)[CH]C(N)CN + [H]             399.4
hydroxy         COC(=O)CC(N)CO             COC(=O)[CH]C(N)CO + [H]             399.5
fluoro          COC(=O)CC(N)CF             COC(=O)[CH]C(N)CF + [H]             399.8
H               COC(=O)CC(C)N              COC(=O)[CH]C(C)N + [H]              399.8
carbamoyl       COC(=O)CC(N)CC(N)=O        COC(=O)[CH]C(N)CC(N)=O + [H]        400.4
methylsulfonyl  COC(=O)CC(N)CS(C)(=O)=O    COC(=O)[CH]C(N)CS(C)(=O)=O + [H]    400.7
methyl          CCC(N)CC(=O)OC             CCC(N)[CH]C(=O)OC + [H]             401.8
ethyl           CCCC(N)CC(=O)OC            CCCC(N)[CH]C(=O)OC + [H]            402.8
methylthio      COC(=O)CC(N)CSC            COC(=O)[CH]C(N)CSC + [H]            402.9
chloro          COC(=O)CC(N)CCl            COC(=O)[CH]C(N)CCl + [H]            403.2
mercapto        COC(=O)CC(N)CS             COC(=O)[CH]C(N)CS + [H]             403.4
nitro           COC(=O)CC(N)C[N+](=O)[O-]  COC(=O)[CH]C(N)C[N+](=O)[O-] + [H]  403.9
cyano           COC(=O)CC(N)CC#N           COC(=O)[CH]C(N)CC#N + [H]           407.7

**Deprotonation enthalpy**

substituent      molecule                  product                      deprotonation enthalpy (kJ/mol)
nitro            NN1CC([N+](=O)[O-])CC1=O  NN1C[C-]([N+](=O)[O-])CC1=O  1437.6
formyl           NN1CC(C=O)CC1=O           NN1C[C-](C=O)CC1=O           1477.6
acetyl           CC(=O)C1CC(=O)N(N)C1      CC(=O)[C-]1CC(=O)N(N)C1      1488.5
carboxy          NN1CC(C(=O)O)CC1=O        NN1C[C-](C(=O)O)CC1=O        1493.0
methylsulfonyl   CS(=O)(=O)C1CC(=O)N(N)C1  CS(=O)(=O)[C-]1CC(=O)N(N)C1  1494.8
methoxycarbonyl  COC(=O)C1CC(=O)N(N)C1     COC(=O)[C-]1CC(=O)N(N)C1     1506.1
cyano            N#CC1CC(=O)N(N)C1         N#C[C-]1CC(=O)N(N)C1         1514.7
carbamoyl        NC(=O)C1CC(=O)N(N)C1      NC(=O)[C-]1CC(=O)N(N)C1      1519.5